Geometry, calculated (gas phase, Å, at the energy minimum):

CC(=O)CCOC(=S)CCC(=O)O, C8H12O4S

Rotational constants (GHz): 0.751, 0.586, 0.385

25
C8H12O4S
C 1.14 -1.22 -1.49
C 0.30 1.51 1.83
H 0.66 2.30 2.48
O 1.76 -1.73 -0.58
O -1.44 2.55 0.52
H 2.89 -0.65 -2.59
C -0.73 0.67 2.57
H 1.16 0.92 1.52
C -0.30 2.19 0.63
C -1.12 -0.61 1.86
H -2.07 -1.86 -0.33
H -0.59 -2.12 -2.31
H 1.39 -0.68 -3.56
S -1.87 -1.86 2.58
H -0.79 -0.41 -1.97
C -0.99 -1.69 -0.26
H 0.16 2.90 -1.03
C 1.82 -0.44 -2.59
H -0.36 0.40 3.56
C -0.37 -1.34 -1.58
H 1.66 0.62 -2.40
O -0.76 -0.55 0.58
O 0.62 2.40 -0.35
H -1.64 1.25 2.72
H -0.52 -2.56 0.20

C#Cc1cccnc1CO, C8H7NO

Rotational constants (GHz): 1.585, 1.503, 0.775

17
C8H7NO
C -0.92 -1.67 -0.72
H -2.29 -3.01 -1.94
C 1.53 0.91 1.43
C 0.82 -1.32 0.99
N 0.68 1.41 0.52
C -0.06 -0.81 0.04
O -0.88 2.59 -1.23
H -0.21 2.81 -0.57
C -1.65 -2.38 -1.37
C -1.02 1.20 -1.17
H 0.87 -2.39 1.16
C -0.09 0.58 -0.16
H 2.32 -0.80 2.44
C 1.63 -0.44 1.70
H -0.82 0.76 -2.15
H 2.14 1.63 1.96
H -2.05 0.93 -0.91

C[C@]1(C(=O)O)C[C@H](Br)S[C@H]1NO, C6H10BrNO3S

Rotational constants (GHz): 1.087, 0.388, 0.342

22
C6H10BrNO3S
H -1.22 1.63 2.26
C -1.31 1.31 1.22
H -1.78 -0.80 1.11
S -0.26 2.33 0.17
H 2.58 1.56 -0.13
C -1.22 -0.40 -1.46
C 0.71 -1.53 -0.28
H 0.86 1.12 -1.56
O 1.02 -1.97 -1.51
C 0.70 0.93 -0.50
H 1.65 -2.70 -1.39
Br -3.22 1.62 0.83
H 2.11 -0.28 1.63
H -1.86 -1.27 -1.33
O 1.97 0.66 1.48
C -0.91 -0.15 1.04
O 1.15 -2.05 0.71
H -0.71 -0.49 -2.42
H -0.23 -0.42 1.84
C -0.21 -0.32 -0.31
N 2.02 0.73 0.05
H -1.84 0.49 -1.46

C[C@]1(C(=O)O)C[C@H](Br)S[C@@H]1NO, C6H10BrNO3S

Rotational constants (GHz): 0.910, 0.429, 0.364

22
C6H10BrNO3S
O -0.24 0.41 -2.72
C 1.22 0.30 -0.32
C -0.85 1.75 0.02
H -0.48 -2.64 -0.21
H -0.57 -0.29 1.71
C -0.32 0.35 -0.31
H -1.86 -0.88 0.64
H -0.52 2.03 1.02
O 1.65 0.66 1.99
S 1.63 -1.49 -0.16
H -0.46 2.48 -0.69
C -0.79 -0.68 0.72
C 0.01 -1.96 0.49
H 1.92 -0.28 1.97
H -1.93 1.76 -0.02
C -0.78 0.03 -1.72
H 2.84 1.16 0.51
N 1.84 1.14 0.67
O -1.92 -0.70 -1.75
H -2.14 -0.80 -2.69
H 1.59 0.64 -1.28
Br 0.16 -3.00 2.14

C[C@]1(C(=O)O)C[C@@H](Br)S[C@@H]1NO, C6H10BrNO3S

Rotational constants (GHz): 0.891, 0.508, 0.397

22
C6H10BrNO3S
N -1.13 1.78 0.94
H -0.33 0.48 -1.79
C 0.46 0.03 0.14
O 2.21 -1.57 0.10
Br -0.74 -3.20 -0.89
C -0.02 -0.41 -1.24
H 0.76 -0.92 -1.80
H -1.89 -1.30 -1.94
H -1.89 1.96 1.59
O 1.00 -1.47 1.98
C 1.43 1.22 0.03
H 2.30 0.93 -0.55
H -2.30 1.53 -0.56
H 1.75 1.55 1.01
H -0.61 0.14 2.02
C 1.21 -1.09 0.86
C -1.24 -1.30 -1.07
H 2.63 -2.26 0.62
O -1.61 2.17 -0.34
C -0.79 0.39 0.98
H 0.93 2.05 -0.46
S -2.14 -0.71 0.37

C=C[C@]12CC[C@H]1OC[C@](CO)(C(F)(F)F)C2, C11H15F3O2

Rotational constants (GHz): 0.774, 0.500, 0.389

31
C11H15F3O2
H 2.40 -1.88 -1.55
C -2.23 0.44 -1.27
H -1.12 0.82 3.80
H 0.10 -1.43 -2.25
C 0.57 0.83 -0.38
H -2.36 -0.67 0.61
H 1.19 1.64 0.01
O 0.87 -1.00 -2.64
C 0.34 -1.61 0.22
C 1.87 -0.93 -1.65
F 3.41 0.42 0.28
C -0.70 1.18 1.77
H 0.76 -2.60 0.02
C 1.31 -0.52 -0.27
C -0.80 0.85 0.31
F 2.08 -0.00 1.91
H -0.17 2.10 1.99
H -2.61 2.09 0.14
C -1.23 0.48 2.78
H -1.65 0.31 -2.19
C -1.81 1.71 -0.50
H -1.39 2.54 -1.08
H -3.28 0.29 -1.48
H 2.59 -0.18 -1.98
F 3.06 -1.62 0.88
H -1.76 -0.44 2.62
H 0.15 -1.52 1.29
O -0.87 -1.53 -0.52
C 2.47 -0.43 0.70
H 0.42 1.03 -1.44
C -1.62 -0.38 -0.13